Reaction energies, computed (gas phase, 298.15 K, machine-learned potential, ±0.04 eV):

reaction: type | ΔH (eV)
C[Si](C)(C)C1CCC(CN)C(C(F)(F)F)C1 + chlorine (ClCl) = C[Si](C)(CCl)C1CCC(CN)C(C(F)(F)F)C1 + hydrogen chloride (Cl): chlorination of a saturated carbon | -1.079
C[Si](C)(C)C1CCC(Cc2cnccn2)NC1 + chlorine (ClCl) = C[Si](C)(C)C1CCC(Cl)(Cc2cnccn2)NC1 + hydrogen chloride (Cl): chlorination of a saturated carbon | -1.677
C[Si](C)(C)C1CCC(Oc2cc[nH]c2)CC1 + nitric acid (O[N+](=O)[O-]) = C[Si](C)(C)C1CCC(Oc2cc[nH]c2[N+](=O)[O-])CC1 + water (O): nitration of the aromatic ring with nitric acid | -1.386
C[Si](C)(C)C1CCCC(Cl)OC1(Cl)NCc1cncnn1 + water (O) = C[Si](C)(C)C1CCCC(O)OC1(Cl)NCc1cncnn1 + hydrogen chloride (Cl): exchange of chlorine for hydroxyl | 0.176